Isomers (computed, isolated molecules, 298.15 K, ±0.02 eV):

**C5H10N2O3**

isomer,ΔH relative to the lowest isomer listed (eV)
N[C@@H]1CN(C(=O)O)CCO1,0.000
COCNC(=O)[C@@H](N)C=O,0.890
O=[N+]([O-])[C@@H]1CCN(CO)C1,3.594

**C9H6O3**

isomer,ΔH relative to the lowest isomer listed (eV)
O=C(O)c1ccc2ccoc2c1,0.000
O=C(O)c1cc2ccccc2o1,0.100
O=Cc1ccc2cc(O)oc2c1,0.765
O=Cc1cc2ccc(O)cc2o1,0.921
O=Cc1ccc(-c2ccco2)o1,1.823
C#Cc1ccc(C(=O)OO)cc1,4.102